Calculated effects of one substituent (gas phase, 298.15 K, from a machine-learned potential, ±0.6 kcal/mol)

Bond dissociation enthalpy

substituent: molecule | product | bond dissociation enthalpy (kcal/mol)
- mercapto: O=C(CS)OCOc1ccccc1 | O=C([CH]S)OCOc1ccccc1 + [H] | 84.2
- acetyl: CC(=O)CC(=O)OCOc1ccccc1 | CC(=O)[CH]C(=O)OCOc1ccccc1 + [H] | 93.0
- bromo: O=C(CBr)OCOc1ccccc1 | O=C([CH]Br)OCOc1ccccc1 + [H] | 93.8
- isopropyl: CC(C)CC(=O)OCOc1ccccc1 | CC(C)[CH]C(=O)OCOc1ccccc1 + [H] | 95.0
- H: CC(=O)OCOc1ccccc1 | [CH2]C(=O)OCOc1ccccc1 + [H] | 98.7

substituent: molecule | product | bond dissociation enthalpy (kcal/mol)
- H: CC(=O)CC=O | CC(=O)[CH]C=O + [H] | 89.5
- methoxycarbonyl: COC(=O)CC(=O)CC=O | COC(=O)CC(=O)[CH]C=O + [H] | 90.3
- formyl: O=CCC(=O)CC=O | O=C[CH]C(=O)CC=O + [H] | 90.3
- fluoro: O=CCC(=O)CF | O=C[CH]C(=O)CF + [H] | 90.4
- nitro: O=CCC(=O)C[N+](=O)[O-] | O=C[CH]C(=O)C[N+](=O)[O-] + [H] | 91.0

Loss of hydrogen chloride

substituent: molecule | product | reaction enthalpy (kcal/mol)
- 2-furyl: Fc1ccc(C(Cl)Cc2ccco2)cc1 | Fc1ccc(C=Cc2ccco2)cc1 + Cl | 8.8
- hydroxy: OCC(Cl)c1ccc(F)cc1 | OC=Cc1ccc(F)cc1 + Cl | 9.8
- acetamido: CC(=O)NCC(Cl)c1ccc(F)cc1 | CC(=O)NC=Cc1ccc(F)cc1 + Cl | 10.7
- H: CC(Cl)c1ccc(F)cc1 | C=Cc1ccc(F)cc1 + Cl | 14.1
- 2-oxopropyl: CC(=O)CCC(Cl)c1ccc(F)cc1 | CC(=O)CC=Cc1ccc(F)cc1 + Cl | 14.1